Computed reaction enthalpies from bond strengths (isolated molecules, 298.15 K, bond dissociation enthalpies in kcal/mol, ±0.5 kcal/mol):

COP(=O)(CCCN)OC + hydrogen sulfide, S -> NCCS + COP(C)(=O)OC; broken C-C in COP(=O)(CCCN)OC 91.5, S-H in hydrogen sulfide, S 90.9; formed C-S in NCCS 75.9, C-H in COP(C)(=O)OC 103.5; ΔH 182.4 - 179.4 = 3.0 kcal/mol

COc1nc(S)no1 + chlorine, ClCl -> hydrogen chloride, Cl + Sc1noc(OCCl)n1; broken H-C in COc1nc(S)no1 100.9, Cl-Cl in chlorine, ClCl 57.8; formed H-Cl in hydrogen chloride, Cl 103.0, C-Cl in Sc1noc(OCCl)n1 82.5; ΔH 158.7 - 185.5 = -26.8 kcal/mol